Computed conformers (gas phase, atoms numbered as in the SMILES, hydrogens last, from a machine-learned potential, ±0.004 eV)

**COC/C=C\OCC(=O)OC**

| conformer | shape | relative energy (eV) |
| --- | --- | --- |
| 1 | C1-O2-C3-C4 72°; O2-C3-C4-C5 -113°; C4-C5-O6-C7 166°; C5-O6-C7-C8 -74°; O6-C7-C8-O9 9° | 0.000 |
| 2 | C1-O2-C3-C4 71°; O2-C3-C4-C5 -108°; C4-C5-O6-C7 169°; C5-O6-C7-C8 -73°; O6-C7-C8-O9 7° | 0.000 |
| 3 | C1-O2-C3-C4 72°; O2-C3-C4-C5 -109°; C4-C5-O6-C7 172°; C5-O6-C7-C8 -76°; O6-C7-C8-O9 -179° | 0.027 |
| 4 | C1-O2-C3-C4 178°; O2-C3-C4-C5 134°; C4-C5-O6-C7 -164°; C5-O6-C7-C8 -73°; O6-C7-C8-O9 6° | 0.043 |
| 5 | C1-O2-C3-C4 72°; O2-C3-C4-C5 -108°; C4-C5-O6-C7 -153°; C5-O6-C7-C8 79°; O6-C7-C8-O9 -173° | 0.050 |

**O=C(CO)Nc1cccc(CO)c1**

| conformer | shape | relative energy (eV) |
| --- | --- | --- |
| 1 | O1-C2-C3-O4 1°; C2-C3-O4-H16 -1°; O1-C2-N5-C6 1°; C2-N5-C6-C7 -3°; C9-C10-C11-O12 143°; hydrogen bond O4-H···O1 1.99 Å | 0.000 |
| 2 | O1-C2-C3-O4 0°; C2-C3-O4-H16 0°; O1-C2-N5-C6 0°; C2-N5-C6-C7 179°; C9-C10-C11-O12 -38°; hydrogen bond O4-H···O1 1.98 Å | 0.008 |
| 3 | O1-C2-C3-O4 180°; C2-C3-O4-H16 177°; O1-C2-N5-C6 0°; C2-N5-C6-C7 180°; C9-C10-C11-O12 -66°; hydrogen bond N5-H···O4 2.03 Å | 0.010 |
| 4 | O1-C2-C3-O4 1°; C2-C3-O4-H16 -1°; O1-C2-N5-C6 1°; C2-N5-C6-C7 -1°; C9-C10-C11-O12 -179°; hydrogen bond O4-H···O1 1.98 Å | 0.020 |
| 5 | O1-C2-C3-O4 -177°; C2-C3-O4-H16 -176°; O1-C2-N5-C6 1°; C2-N5-C6-C7 178°; C9-C10-C11-O12 8°; hydrogen bond N5-H···O4 2.03 Å | 0.040 |

**CS(=O)(=O)[C@H]1CCC=C[C@H]1OC(F)(F)F**

| conformer | shape | relative energy (eV) |
| --- | --- | --- |
| 1 | C1-S2-C5-C6 -50°; C9-C10-O11-C12 -87°; C10-O11-C12-F13 -60° | 0.000 |
| 2 | C1-S2-C5-C6 161°; C9-C10-O11-C12 -136°; C10-O11-C12-F13 64° | 0.091 |
| 3 | C1-S2-C5-C6 158°; C9-C10-O11-C12 -108°; C10-O11-C12-F13 58° | 0.104 |
| 4 | C1-S2-C5-C6 -91°; C9-C10-O11-C12 -140°; C10-O11-C12-F13 -53° | 0.141 |

**CS(=O)(=O)[C@H]1CCC=C[C@@H]1OC(F)(F)F**

| conformer | shape | relative energy (eV) |
| --- | --- | --- |
| 1 | C1-S2-C5-C6 166°; C9-C10-O11-C12 94°; C10-O11-C12-F13 -177° | 0.000 |
| 2 | C1-S2-C5-C6 156°; C9-C10-O11-C12 134°; C10-O11-C12-F13 56° | 0.045 |
| 3 | C1-S2-C5-C6 167°; C9-C10-O11-C12 -43°; C10-O11-C12-F13 -162° | 0.082 |
| 4 | C1-S2-C5-C6 74°; C9-C10-O11-C12 135°; C10-O11-C12-F13 58° | 0.096 |

**C=C[C@H]1N[C@H](C)[C@@H]2CCC[C@@]2(NC(C)=O)[C@H](CO)S1**

| conformer | shape | relative energy (eV) |
| --- | --- | --- |
| 1 | C1-C2-C3-N4 127°; C10-C11-N12-C13 -47°; C11-N12-C13-C14 173°; C11-C16-C17-O18 -80°; C16-C17-O18-H43 -58°; hydrogen bond N12-H···O18 1.94 Å | 0.000 |
| 2 | C1-C2-C3-N4 -138°; C10-C11-N12-C13 58°; C11-N12-C13-C14 170°; C11-C16-C17-O18 -78°; C16-C17-O18-H43 59°; hydrogen bond N12-H···N4 2.06 Å; hydrogen bond O18-H···O15 1.78 Å | 0.014 |
| 3 | C1-C2-C3-N4 102°; C10-C11-N12-C13 58°; C11-N12-C13-C14 170°; C11-C16-C17-O18 -78°; C16-C17-O18-H43 58°; hydrogen bond N12-H···N4 2.05 Å; hydrogen bond O18-H···O15 1.78 Å | 0.059 |
| 4 | C1-C2-C3-N4 -134°; C10-C11-N12-C13 63°; C11-N12-C13-C14 170°; C11-C16-C17-O18 165°; C16-C17-O18-H43 65°; hydrogen bond N12-H···N4 2.11 Å | 0.126 |
| 5 | C1-C2-C3-N4 -122°; C10-C11-N12-C13 66°; C11-N12-C13-C14 -175°; C11-C16-C17-O18 113°; C16-C17-O18-H43 -56°; hydrogen bond O18-H···O15 1.95 Å | 0.163 |

**C=C[C@H]1N[C@H](C)[C@@H]2CCC[C@@]2(NC(C)=O)[C@@H](CO)S1**

| conformer | shape | relative energy (eV) |
| --- | --- | --- |
| 1 | C1-C2-C3-N4 -111°; C10-C11-N12-C13 36°; C11-N12-C13-C14 175°; C11-C16-C17-O18 -67°; C16-C17-O18-H43 65°; hydrogen bond O18-H···O15 1.87 Å | 0.000 |
| 2 | C1-C2-C3-N4 121°; C10-C11-N12-C13 66°; C11-N12-C13-C14 172°; C11-C16-C17-O18 -58°; C16-C17-O18-H43 -11°; hydrogen bond N12-H···N4 2.22 Å; hydrogen bond O18-H···O15 1.81 Å | 0.031 |
| 3 | C1-C2-C3-N4 17°; C10-C11-N12-C13 172°; C11-N12-C13-C14 -179°; C11-C16-C17-O18 -159°; C16-C17-O18-H43 -164°; hydrogen bond N4-H···O15 2.03 Å | 0.048 |
| 4 | C1-C2-C3-N4 7°; C10-C11-N12-C13 59°; C11-N12-C13-C14 168°; C11-C16-C17-O18 -166°; C16-C17-O18-H43 -55° | 0.086 |